Calculated enthalpies of homolysis (gas phase, 298.15 K, ±0.5 kcal/mol)

CCC(O)C(O)[N+](=O)[O-]:

bond: radicals formed | enthalpy of homolysis (kcal/mol)
C-N: CCC(O)[CH]O + O=[N+][O-] | 60.6
C-C: CC[CH]O + O=[N+]([O-])[CH]O | 78.2
C-C: [CH2]C + O=[N+]([O-])C(O)[CH]O | 86.3
C-H: CCC(O)[C](O)[N+](=O)[O-] + [H] | 87.2
C-C: [CH3] + [CH2]C(O)C(O)[N+](=O)[O-] | 90.9
C-H: CC[C](O)C(O)[N+](=O)[O-] + [H] | 93.3
C-O: CC[CH]C(O)[N+](=O)[O-] + [OH] | 96.9
C-O: CCC(O)[CH][N+](=O)[O-] + [OH] | 97.6
C-H: C[CH]C(O)C(O)[N+](=O)[O-] + [H] | 99.7
C-H: [CH2]CC(O)C(O)[N+](=O)[O-] + [H] | 101.6
O-H: CCC([O])C(O)[N+](=O)[O-] + [H] | 108.3
O-H: CCC(O)C([O])[N+](=O)[O-] + [H] | 108.8

O=C(O)c1cc2ccc(Br)cc2o1:

C-Br: O=C(O)c1cc2cc[c]cc2o1 + [Br] | 81.7
C-O: O=[C]c1cc2ccc(Br)cc2o1 + [OH] | 108.9
O-H: [O]C(=O)c1cc2ccc(Br)cc2o1 + [H] | 110.9
C-C: O=[C]O + Brc1ccc2c[c]oc2c1 | 111.7
C-H: O=C(O)c1cc2[c]cc(Br)cc2o1 + [H] | 114.0
C-H: O=C(O)c1cc2c[c]c(Br)cc2o1 + [H] | 114.7
C-H: O=C(O)c1cc2ccc(Br)[c]c2o1 + [H] | 116.7
C-H: O=C(O)c1[c]c2ccc(Br)cc2o1 + [H] | 121.2

COc1c[nH]c(C)n1:

C-O: [CH3] + Cc1nc([O])c[nH]1 | 57.6
N-H: COC1=C[N]C(C)=N1 + [H] | 82.1
C-H: [CH2]c1nc(OC)c[nH]1 + [H] | 86.9
C-H: [CH2]Oc1c[nH]c(C)n1 + [H] | 97.5
C-O: C[O] + Cc1n[c]c[nH]1 | 106.3
C-C: COc1c[nH][c]n1 + [CH3] | 110.1
C-H: COc1[c][nH]c(C)n1 + [H] | 116.4